Reaction enthalpies from bond strengths, calculated (gas phase, 298.15 K, bond dissociation enthalpies in kcal/mol, machine-learned potential, ±0.5 kcal/mol)

O=Cc1cnc[nH]1 + C -> Cc1cnc[nH]1 + C=O
Broken: C-C in O=Cc1cnc[nH]1 109.7, C-H in C 104.7
Formed: C-C in Cc1cnc[nH]1 111.7, C-H in C=O 88.1
ΔH = 214.4 - 199.8 = 14.6 kcal/mol

O=[N+]([O-])c1cnc[nH]1 + F -> Fc1cnc[nH]1 + O=[NH+][O-]
Broken: C-N in O=[N+]([O-])c1cnc[nH]1 78.6, F-H in F 136.3
Formed: C-F in Fc1cnc[nH]1 127.6, N-H in O=[NH+][O-] 70.4
ΔH = 214.9 - 198.0 = 16.9 kcal/mol

OCCc1cnc[nH]1 + Br -> BrCCc1cnc[nH]1 + O
Broken: C-O in OCCc1cnc[nH]1 96.7, Br-H in Br 87.2
Formed: C-Br in BrCCc1cnc[nH]1 71.9, O-H in O 118.6
ΔH = 183.9 - 190.5 = -6.6 kcal/mol